Geometry of CS[C@@H]1C=CCC[C@@H]1c1ccc(C#N)cc1, C14H15NS (calculated, isolated molecules, Å, at the energy minimum)

Rotational constants (GHz): 1.052, 0.277, 0.249

31
CS[C@@H]1C=CCC[C@@H]1c1ccc(C#N)cc1 C14H15NS
C -0.7903 -1.4319 3.0315
C 2.5126 0.7371 -0.8716
H -0.7479 -2.4514 3.4184
S 2.2694 -0.3732 0.5304
N -1.1987 0.9226 -5.8125
C 0.8885 0.4360 1.4104
H 0.0433 -2.0993 1.1664
H -1.6976 -1.8403 1.1112
H -1.7381 -1.0136 3.3851
H -1.2326 2.2026 -0.3254
H 3.4438 0.4323 -1.3441
C -0.6568 -0.7288 -2.7657
C -0.7620 -1.4447 1.5082
C -0.5325 -0.9273 -1.3975
H -1.4596 2.5693 -2.7582
C -0.9837 0.5353 -3.2580
H 1.7036 0.6674 -1.5942
C 1.0996 0.1961 2.8762
C -1.1970 1.5945 -2.3736
H -0.2647 -1.9065 -1.0296
H -1.2184 0.6381 1.4835
C -1.1045 0.7476 -4.6712
C -0.7257 0.1252 -0.5023
H -0.4982 -1.5450 -3.4555
H 1.9270 0.7205 3.3363
C -1.0687 1.3802 -1.0102
H 2.6168 1.7634 -0.5246
H 0.5511 -0.7403 4.6579
H 0.9931 1.5029 1.1992
C -0.5157 -0.0362 0.9794
C 0.3439 -0.6327 3.6003